**Calculated conformers of CC(=O)C[C@@H]1[C@H]2[C@@H]([SiH3])[C@@H]12 (gas phase, atoms numbered as in the SMILES, hydrogens last, ±0.1 kcal/mol)**

conformer  shape                                ΔE (kcal/mol)
1          C1-C2-C4-C5 54°; C2-C4-C5-C6 143°    0.00
2          C1-C2-C4-C5 -176°; C2-C4-C5-C6 158°  0.17
3          C1-C2-C4-C5 100°; C2-C4-C5-C6 43°    0.97
4          C1-C2-C4-C5 180°; C2-C4-C5-C6 36°    2.30